**Electron affinities of radicals (calculated, isolated molecules, 298.15 K, ±2 kJ/mol)**

radical: anion | electron affinity (kJ/mol)
- [CH2]C(=O)C1C=C1C1CCC1: [CH2-]C(=O)C1C=C1C1CCC1 | 174.5
- CC(=O)[C]1C=C1C1CCC1: CC(=O)[C-]1C=C1C1CCC1 | 69.9
- [CH2]C(=O)C1C=C1c1ccc(Cl)cc1: [CH2-]C(=O)C1C=C1c1ccc(Cl)cc1 | 188.2
- CC(=O)[C]1C=C1c1ccc(Cl)cc1: CC(=O)[C-]1C=C1c1ccc(Cl)cc1 | 116.4
- [CH2]C(=O)CC1=CC1: [CH2-]C(=O)CC1=CC1 | 192.9
- CC(=O)[CH]C1=CC1: CC(=O)[CH-]C1=CC1 | 184.6
- [CH2]C(=O)CC1=CC1CN: [CH2-]C(=O)CC1=CC1CN | 223.9
- CC(=O)[CH]C1=CC1CN: CC(=O)[CH-]C1=CC1CN | 215.0
- CC(=O)CC1=CC1C[NH]: CC(=O)CC1=CC1C[NH-] | 110.6
- [CH2]C(=O)NC1=CC1: [CH2-]C(=O)NC1=CC1 | 195.3
- CC(=O)[N]C1=CC1: CC(=O)[N-]C1=CC1 | 243.2
- [CH2]C(=O)NC1C=C1C(C)(C)C: [CH2-]C(=O)NC1C=C1C(C)(C)C | 154.4
- CC(=O)[N]C1C=C1C(C)(C)C: CC(=O)[N-]C1C=C1C(C)(C)C | 233.5
- [CH2]C(=O)NC1C=C1[SiH3]: [CH2-]C(=O)NC1C=C1[SiH3] | 155.5
- CC(=O)[N]C1C=C1[SiH3]: CC(=O)[N-]C1C=C1[SiH3] | 241.3
- [CH2]C(=O)NC1C=C1c1ccc(C(F)(F)F)cc1: [CH2-]C(=O)NC1C=C1c1ccc(C(F)(F)F)cc1 | 176.9
- CC(=O)[N]C1C=C1c1ccc(C(F)(F)F)cc1: CC(=O)[N-]C1C=C1c1ccc(C(F)(F)F)cc1 | 270.7